## Isomers, computed (isolated molecules, 298.15 K)

### C15H16FP (±0.03 eV)

isomer: ΔH relative to the lowest isomer listed (eV)
- CP(C)c1cccc(Cc2ccc(F)cc2)c1: 0.016
- CP(C)[C@@H](c1ccccc1)c1ccc(F)cc1: 0.000

### C12H17N (±0.02 eV)

- C=Cc1cccc(CCN(C)C)c1: 0.912
- NCc1cccc(CCC2CC2)c1: 0.815
- CC(C)/C=C/c1cccc(CN)c1: 0.323
- CC(C)(C)/C=C/c1cccc(N)c1: 0.000

### C9H16F3OP (±0.01 eV)

- C[C@@H]1CC[C@H](OC(F)(F)F)[C@@H]1P(C)C: 0.126
- C[C@@H]1CC[C@@H](OC(F)(F)F)[C@@H]1P(C)C: 0.083
- C[C@@H]1CC[C@@H](OC(F)(F)F)[C@H]1P(C)C: 0.081
- C[C@@H]1CC[C@H](OC(F)(F)F)[C@H]1P(C)C: 0.000

### C14H25N (±0.011 eV)

- C1CC[C@@H]2CNC[C@H]3CCCC[C@]23CC1: 0.252
- C1CC[C@@H]2CNC[C@H]3CCCC[C@@]23CC1: 0.097
- C1CC[C@@H]2CNC[C@@H]3CCCC[C@@]23CC1: 0.078
- C1CC[C@@H]2CNC[C@@H]3CCCC[C@]23CC1: 0.000

### C5H8O2S (±0.016 eV)

- CSCC(=O)CC=O: 0.877
- C=C[C@@H](S)OC(C)=O: 0.693
- C[C@@H]1C[C@@H](S)OC1=O: 0.000

### C8H8O (±0.008 eV)

- CC#C/C=C/C=C\C=O: 0.123
- CC#C/C=C\C=C/C=O: 0.122
- CC#C/C=C/C=C/C=O: 0.009
- CC#C/C=C\C=C\C=O: 0.000

### C8H14N2O2 (±0.01 eV)

- CC(=O)N[C@@H]1C[C@H](N)CCC1=O: 0.027
- CC(=O)N[C@@H]1C[C@@H](N)CCC1=O: 0.000

### C15H18O2 (±0.012 eV)

- O=C1[C@@H](Oc2ccccc2)CC[C@@H]1C1CCC1: 0.037
- O=C1[C@@H](Oc2ccccc2)CC[C@H]1C1CCC1: 0.000